Computed geometry (isolated molecules, Å, at the energy minimum)

O=S(=O)(N[C@@H]1CCN[C@@H]2OCCC[C@@H]2C1)c1nnns1, C10H17N5O3S2:

37
O=S(=O)(N[C@@H]1CCN[C@@H]2OCCC[C@@H]2C1)c1nnns1 C10H17N5O3S2
O -0.0801 -0.5122 3.8401
S -0.3873 -1.3883 2.7657
O -1.0472 -2.6378 2.9521
N -1.1764 -0.5792 1.6465
C -1.0640 0.8699 1.4206
C -2.3937 1.3491 0.8383
C -2.7625 0.7575 -0.5446
N -1.9007 -0.3574 -0.9419
C -0.6116 -0.0152 -1.5023
O 0.2368 -1.1201 -1.2367
C 1.4704 -0.9932 -1.9413
C 2.2265 0.2524 -1.5148
C 1.3339 1.4853 -1.6369
C -0.0179 1.2721 -0.9420
C 0.1445 1.2978 0.5813
C 1.1577 -1.8944 2.0301
N 2.1952 -1.1237 1.8421
N 3.1879 -1.7962 1.2059
N 2.9286 -3.0202 0.9181
S 1.4020 -3.4557 1.4282
H -1.4326 -1.0995 0.8069
H -0.9512 1.3064 2.4115
H -3.1750 1.1068 1.5573
H -2.3503 2.4370 0.7652
H -3.7749 0.3616 -0.4997
H -2.7729 1.5511 -1.2983
H -2.3888 -0.9748 -1.5737
H -0.6734 0.1014 -2.5979
H 2.0343 -1.8980 -1.7254
H 1.2631 -0.9617 -3.0187
H 3.1139 0.3646 -2.1393
H 2.5731 0.1282 -0.4898
H 1.1560 1.6979 -2.6948
H 1.8314 2.3597 -1.2153
H -0.6775 2.0923 -1.2379
H 0.3771 2.3302 0.8553
H 1.0056 0.7062 0.8858

Rotational constants (GHz): 0.409, 0.312, 0.224

O=S(=O)(N[C@@H]1CCN[C@H]2OCCC[C@H]2C1)c1nnns1, C10H17N5O3S2:

37
O=S(=O)(N[C@@H]1CCN[C@H]2OCCC[C@H]2C1)c1nnns1 C10H17N5O3S2
O -0.3885 -3.0876 2.6386
S -0.5005 -1.7427 3.0907
O -0.4837 -1.3870 4.4645
N 0.5895 -0.8564 2.3327
C 1.0566 -1.1159 0.9599
C 2.4604 -0.5097 0.8593
C 2.8844 -0.1099 -0.5482
N 2.4041 1.2322 -0.8763
C 1.0533 1.3816 -1.3149
O 0.8748 0.7473 -2.5862
C -0.3614 1.1171 -3.1814
C -1.5401 0.6982 -2.3212
C -1.3739 1.2539 -0.9102
C -0.0057 0.8699 -0.3321
C 0.0852 -0.6432 -0.1182
C -2.0894 -1.2050 2.4925
N -2.4042 0.0566 2.3646
N -3.6733 0.1902 1.9012
N -4.3003 -0.9050 1.6837
S -3.3480 -2.2361 2.0372
H 0.6564 0.0875 2.6865
H 1.1274 -2.2001 0.8858
H 3.1702 -1.2176 1.2871
H 2.5109 0.3972 1.4652
H 2.5835 -0.8622 -1.2849
H 3.9716 -0.0598 -0.5732
H 3.0060 1.6465 -1.5739
H 0.8872 2.4570 -1.4593
H -0.3780 2.2054 -3.3275
H -0.3832 0.6408 -4.1591
H -1.5976 -0.3916 -2.2973
H -2.4662 1.0617 -2.7686
H -2.1695 0.9007 -0.2542
H -1.4520 2.3440 -0.9426
H 0.1295 1.3958 0.6172
H 0.3708 -1.1179 -1.0575
H -0.9063 -1.0360 0.1200

Rotational constants (GHz): 0.457, 0.224, 0.168

O=S(=O)(N[C@@H]1CCNCS1)[C@@H]1CCC[C@@H](O[C@H]2CC[C@@H](O)CC2)N1, C15H29N3O4S2:

53
O=S(=O)(N[C@@H]1CCNCS1)[C@@H]1CCC[C@@H](O[C@H]2CC[C@@H](O)CC2)N1 C15H29N3O4S2
O 3.6054 1.9713 -1.1511
S 2.3843 1.3170 -0.7998
O 2.2568 -0.1083 -0.8575
N 1.2382 1.9446 -1.7707
C -0.1444 1.4252 -1.8194
C -0.2590 0.2531 -2.7891
C -0.0070 0.6363 -4.2422
N -0.9137 1.6534 -4.7700
C -0.8283 2.8880 -4.0470
S -1.2598 2.7793 -2.2610
C 2.0148 1.8239 0.8902
C 3.2128 1.4837 1.7868
C 2.7384 1.5141 3.2353
C 1.6795 0.4284 3.4774
C 0.9412 0.0653 2.1893
O -0.3099 -0.4575 2.5402
C -0.7191 -1.6157 1.8145
C -2.0177 -2.0784 2.4446
C -2.5310 -3.3423 1.7616
C -2.6834 -3.1549 0.2561
O -3.6892 -2.1899 -0.0498
C -1.3927 -2.6431 -0.3586
C -0.9027 -1.3692 0.3260
N 0.7563 1.2262 1.3140
H 1.3182 2.9486 -1.8493
H -0.4553 1.1182 -0.8236
H 0.4630 -0.5050 -2.4829
H -1.2606 -0.1701 -2.6812
H -0.0849 -0.2478 -4.8733
H 1.0103 1.0183 -4.3469
H -1.8665 1.3106 -4.7496
H 0.1856 3.2759 -4.1365
H -1.5181 3.6230 -4.4552
H 1.8958 2.9073 0.8327
H 4.0144 2.1943 1.6012
H 3.5965 0.4924 1.5373
H 2.3169 2.5004 3.4442
H 3.5808 1.3874 3.9130
H 0.9350 0.7626 4.2007
H 2.1358 -0.4767 3.8806
H 1.5127 -0.6672 1.6129
H 0.0475 -2.3929 1.9523
H -1.8646 -2.2509 3.5098
H -2.7479 -1.2741 2.3407
H -1.8364 -4.1691 1.9351
H -3.4888 -3.6432 2.1933
H -2.9475 -4.1128 -0.2036
H -4.5136 -2.4807 0.3450
H -1.5507 -2.4651 -1.4225
H -0.6348 -3.4260 -0.2702
H -1.6375 -0.5720 0.1959
H 0.0355 -1.0440 -0.1224
H 0.1894 1.9079 1.8028

Rotational constants (GHz): 0.220, 0.179, 0.114

O=S(=O)(N[C@@H]1CCNCS1)[C@@H]1CCC[C@H](O[C@H]2CC[C@@H](O)CC2)N1, C15H29N3O4S2:

53
O=S(=O)(N[C@@H]1CCNCS1)[C@@H]1CCC[C@H](O[C@H]2CC[C@@H](O)CC2)N1 C15H29N3O4S2
O -0.9980 1.2572 0.6555
S -0.7850 0.0376 -0.0786
O 0.1701 -0.9300 0.3590
N -2.2479 -0.7175 -0.1892
C -2.4004 -2.1190 0.1565
C -3.4825 -2.7547 -0.7019
C -3.6814 -4.2290 -0.3800
N -4.1438 -4.3982 0.9900
C -3.1261 -4.0296 1.9506
S -2.8017 -2.2509 1.9310
C -0.5316 0.5376 -1.8257
C -0.0840 -0.6517 -2.6661
C 1.4180 -0.8956 -2.5618
C 2.1733 0.3908 -2.8683
C 1.7487 1.4943 -1.9145
O 2.2011 1.1394 -0.6191
C 2.7435 2.2099 0.1575
C 1.6969 3.2926 0.4756
C 1.8862 3.8384 1.8850
C 1.6016 2.7401 2.9147
O 0.2108 2.6370 3.1859
C 2.1771 1.3901 2.4571
C 3.2876 1.5716 1.4309
N 0.3143 1.6793 -2.0086
H -2.9948 -0.1175 0.1368
H -1.4391 -2.6040 -0.0154
H -3.1913 -2.6447 -1.7491
H -4.4221 -2.2225 -0.5463
H -2.7357 -4.7631 -0.5654
H -4.4320 -4.6462 -1.0495
H -4.4158 -5.3598 1.1461
H -2.1704 -4.5432 1.7799
H -3.4674 -4.2562 2.9584
H -1.5504 0.8231 -2.0930
H -0.3456 -0.4196 -3.7007
H -0.6515 -1.5379 -2.3779
H 1.7072 -1.6785 -3.2631
H 1.6702 -1.2350 -1.5584
H 3.2474 0.2444 -2.7680
H 1.9635 0.7173 -3.8889
H 2.2029 2.4451 -2.2054
H 3.5717 2.6524 -0.4096
H 0.7084 2.8365 0.4298
H 1.7277 4.0910 -0.2683
H 1.2081 4.6688 2.0782
H 2.9046 4.2142 2.0123
H 2.0477 3.0341 3.8654
H -0.2051 2.1606 2.4586
H 2.5218 0.8164 3.3165
H 1.3788 0.8060 1.9955
H 3.7363 0.6152 1.1650
H 4.0817 2.2012 1.8377
H -0.0038 2.4620 -1.4566

Rotational constants (GHz): 0.344, 0.133, 0.108